# Enthalpies of isomers of C8H12O2S (calculated, isolated molecules, 298.15 K, ±0.009 eV)

| isomer | ΔH relative to the lowest isomer listed (eV) |
| --- | --- |
| C=CCCC(=O)/C=C(\O)SC | 0.000 |
| C=CCCC(=O)/C=C(/O)SC | 0.575 |